**Calculated enthalpies of homolysis of COP(=O)(CC1CC1)OC (isolated molecules, 298.15 K, ±0.5 kcal/mol)**

| bond | radicals formed | enthalpy of homolysis (kcal/mol) |
| --- | --- | --- |
| O-P | C[O] (methoxy radical) + CO[P](=O)CC1CC1 | 109.8 |
| C-H | COP(=O)(CC1[CH]C1)OC + [H] (hydrogen atom) | 108.9 |
| C-H | COP(=O)(C[C]1CC1)OC + [H] (hydrogen atom) | 107.5 |
| C-C | [CH2]P(=O)(OC)OC + [CH]1CC1 | 99.4 |
| C-H | [CH2]OP(=O)(CC1CC1)OC + [H] (hydrogen atom) | 99.0 |
| C-H | COP(=O)([CH]C1CC1)OC + [H] (hydrogen atom) | 95.8 |
| C-O | [CH3] (methyl radical) + COP([O])(=O)CC1CC1 | 90.1 |
| C-P | CO[P](=O)OC + [CH2]C1CC1 | 89.4 |